**Computed geometry (gas phase, Å, at the energy minimum)**

18
C5H10FNO
H 0.5317 1.5072 -1.5890
C -1.4467 -2.0357 -0.4118
C -0.6490 0.8983 0.1342
H 1.9467 -0.5291 -0.6630
H -0.9575 1.3495 1.0745
C 0.4218 1.7585 -0.5331
N 1.6922 1.3719 0.0867
H 2.1879 -0.3898 1.0869
C 1.5687 -0.0769 0.2535
H -2.2734 -1.3242 -0.4856
H -1.5527 -2.7827 -1.1929
H -1.4941 -2.5251 0.5654
O -0.1970 -1.4113 -0.6007
H -0.1626 -0.8416 1.3715
H -1.5290 0.7610 -0.4905
H 0.2830 2.8304 -0.4364
F 1.5521 1.8722 1.4434
C 0.0780 -0.4325 0.3867
SMILES: CO[C@@H]1CCN(F)C1

25
C9H12O3S
H 3.0966 -1.1756 -0.3174
H 1.2969 3.8948 1.8840
C 1.1447 -0.7392 -1.2181
H 0.8858 2.0208 3.6798
C 0.3131 2.5564 0.4171
H -0.4648 -1.9771 -2.4950
H -1.9840 0.5495 -0.6106
H -2.4560 -1.1128 0.8325
C 0.8106 2.9521 1.6888
H 0.3649 3.1684 -0.4717
H 1.6694 -2.0822 0.4271
C 2.0684 -1.5035 -0.3918
H -0.7391 1.2322 -1.6329
O -0.9571 -1.1956 -2.2167
C -1.9878 -1.9326 0.2835
H -2.5325 -2.1122 -0.6416
H 1.5046 0.1392 -1.7425
O 1.6870 -1.9704 -1.6973
O -0.6162 -1.6694 0.0287
C -0.9039 0.6270 -0.7418
H -2.0138 -2.8256 0.9004
C 0.6044 1.9969 2.6407
C -0.2573 1.3122 0.4206
S -0.1761 0.6160 1.9952
C -0.3578 -0.7693 -1.0210
SMILES: CO[C@@](O)(Cc1cccs1)[C@H]1CO1

29
C11H14N2O2
C 2.1008 -1.5996 -0.8186
N -2.2500 0.6921 0.1499
C -2.2705 1.9748 0.8256
O -0.2786 -0.2820 -0.8737
O 0.0683 0.4149 2.5274
H -1.0775 1.5186 -1.4397
N 3.2595 -2.2598 -0.9192
C 4.1257 -0.8793 0.8435
H -1.3239 2.1544 1.3316
C 1.8802 -0.5660 0.0877
C -0.0686 -0.2541 1.5327
H 0.6927 1.2172 0.1827
H -0.5846 -1.2273 1.5358
H 2.7768 0.5805 1.6719
C -1.4007 0.5488 -1.0353
H -4.1180 -0.3593 -0.1834
C -3.4509 0.3609 -0.6515
H -3.0530 1.9627 1.5826
H 1.3130 -1.9001 -1.4934
C -2.5392 -0.1331 -1.7897
H -4.0177 1.2545 -0.9282
C 0.5453 0.1303 0.1889
C 2.9192 -0.2060 0.9422
H -2.7535 0.2311 -2.7885
H 4.9586 -0.6292 1.4837
C 4.2453 -1.8955 -0.0990
H -2.4704 2.8038 0.1334
H 5.1734 -2.4435 -0.1983
H -2.4019 -1.2099 -1.8008
SMILES: CN1CC[C@@H]1O[C@@H](C=O)c1cccnc1

29
C11H14N2O2
H 0.1273 -1.1381 3.0391
C -0.4218 -1.4237 0.2390
N 0.5403 -0.7339 -2.1787
O -0.1014 0.8762 -0.4920
O 0.0355 -2.4303 0.7199
C -0.4761 -1.0382 -3.1615
H -0.3897 -0.4040 -4.0536
C 2.1586 0.5217 -1.6675
H -1.3320 -1.4273 -0.3839
C 1.9487 -0.6741 -2.6150
H 2.6971 1.3817 -2.0511
H 0.2564 1.3795 -2.3720
C 0.1278 -0.0382 0.5562
H -2.3927 1.8214 4.8500
H 1.1932 -0.1538 0.7696
C -0.4581 -0.2293 2.9941
H -1.4623 -0.8867 -2.7249
C -1.8667 1.4183 3.9942
C -0.5733 0.4706 1.7951
C 0.6224 0.6265 -1.6665
N -1.9929 2.0988 2.8552
C -1.3540 1.6236 1.7805
H -1.0484 -0.2568 5.0630
H 2.5167 -1.5829 -2.4294
H 2.0441 -0.3892 -3.6680
H -0.3942 -2.0805 -3.4649
C -1.1138 0.2549 4.1140
H 2.5708 0.2248 -0.7079
H -1.4616 2.1891 0.8671
SMILES: CN1CC[C@@H]1O[C@H](C=O)c1cccnc1

13
C4H5N3O
N -0.0371 -1.5649 -2.3896
C 1.1530 0.1155 -1.3616
H -0.2929 -0.0688 2.3311
N -0.8700 -1.6218 -1.3777
C -0.7232 -0.8135 -0.3183
N 0.9751 -0.6994 -2.3905
H -1.3369 1.1538 1.5576
H 0.0443 1.6623 2.5543
H -1.4592 -0.9380 0.4615
O 0.5646 0.9604 0.7438
C 0.3088 0.1046 -0.2556
H 1.9912 0.7963 -1.4149
C -0.3178 0.9137 1.8600
SMILES: COc1cnnnc1

20
C5H6F6N2O
N 0.4346 0.7252 -0.1094
H -1.3479 -0.4189 -0.6240
H -3.0787 1.8337 1.7499
F 3.0358 -1.3546 -0.1830
F 2.0452 0.9463 -1.6634
C 2.0550 -2.2523 -0.1572
C -0.8085 -0.0360 0.2336
F 0.1630 0.1622 -2.3471
F 2.2749 -3.1617 -1.0807
H 0.9669 -0.6780 1.4171
H -3.1581 1.1944 0.1116
N -1.6244 0.4111 1.2873
H -1.9155 2.3876 0.5260
C -2.4808 1.5278 0.8961
F 0.3041 2.2183 -1.7609
C 0.5163 -0.6221 0.4349
C 0.7331 0.9937 -1.4587
O 0.8443 -1.7006 -0.3976
H -1.0571 0.6650 2.0842
F 2.0979 -2.8411 1.0413
SMILES: CN[C@@H]1[C@@H](OC(F)(F)F)[N@@]1C(F)(F)F